**Isomers (calculated, gas phase, 298.15 K)**

**C5H8FNO2 (±0.4 kcal/mol)**

| isomer | relative enthalpy (kcal/mol) |
| --- | --- |
| O=C(O)N1CC[C@H](F)C1 | 0.0 |
| NC(=O)[C@H]1CO[C@H](F)C1 | 6.3 |
| NC[C@H]1C(=O)OC[C@@H]1F | 15.1 |
| CC(=O)[C@H]1CN[C@@H](F)O1 | 22.3 |
| C=CCOC(=O)[C@H](N)F | 28.7 |
| NC(=O)[C@H]1C[C@@H]1OCF | 31.5 |
| COC(C#N)(CF)OC | 52.8 |
| C=C(C)C[C@H](F)[N+](=O)[O-] | 91.4 |

**C9H13FO (±0.2 kcal/mol)**

| isomer | relative enthalpy (kcal/mol) |
| --- | --- |
| C=CC/C=C/[C@H](CF)OC=C | 0.0 |
| C=CC/C=C\[C@H](CF)OC=C | 2.4 |

**C13H21N5O2 (±0.3 kcal/mol)**

| isomer | relative enthalpy (kcal/mol) |
| --- | --- |
| C[C@H](NCc1cncnc1)[C@@H]1C[C@@H](C(=O)O)CCNN1 | 0.0 |
| C[C@H](NCc1cncnc1)[C@H]1C[C@@H](C(=O)O)CCNN1 | 1.1 |
| C[C@H](NCc1cncnc1)[C@H]1C[C@H](C(=O)O)CCNN1 | 1.3 |
| C[C@H](NCc1cncnc1)[C@@H]1C[C@H](C(=O)O)CCNN1 | 2.5 |

**C6H6OS2 (±0.19 kcal/mol)**

| isomer | relative enthalpy (kcal/mol) |
| --- | --- |
| S[C@H]1O[C@H]1c1cccs1 | 0.0 |
| S[C@H]1O[C@@H]1c1cccs1 | 0.3 |

**C12H21NO2 (±0.2 kcal/mol)**

| isomer | relative enthalpy (kcal/mol) |
| --- | --- |
| C1CO[C@H]2CNC[C@H]3COC[C@@H]3C[C@@H]2C1 | 0.0 |
| C1CO[C@H]2CNC[C@H]3COC[C@H]3C[C@@H]2C1 | 2.3 |
| C1CO[C@H]2CNC[C@H]3COC[C@H]3C[C@H]2C1 | 4.5 |
| C1CO[C@H]2CNC[C@H]3COC[C@@H]3C[C@H]2C1 | 5.2 |

**C7H13ClOS (±0.2 kcal/mol)**

| isomer | relative enthalpy (kcal/mol) |
| --- | --- |
| C=C(C)CC[C@H](Cl)[S@@](C)=O | 0.0 |
| C=C(C)CC[C@H](Cl)[S@](C)=O | 1.8 |